# Conformers of C=C[C@H]1C[C@@H](N)CC[C@@H]1OC(=O)c1cccnn1, calculated (gas phase, atoms numbered as in the SMILES, hydrogens last, machine-learned potential, ±0.1 kcal/mol)

| conformer | shape | relative energy (kcal/mol) |
| --- | --- | --- |
| 1 | C1-C2-C3-C4 -4°; C4-C5-N6-H26 -179°; C8-C9-O10-C11 83°; C9-O10-C11-O12 -2°; O10-C11-C13-C14 177°; C2 on C3 equatorial; N6 on C5 equatorial; O10 on C9 equatorial | 0.00 |
| 2 | C1-C2-C3-C4 121°; C4-C5-N6-H26 -55°; C8-C9-O10-C11 157°; C9-O10-C11-O12 -1°; O10-C11-C13-C14 175°; C2 on C3 axial; N6 on C5 axial; O10 on C9 axial | 1.53 |
| 3 | C1-C2-C3-C4 -1°; C4-C5-N6-H26 64°; C8-C9-O10-C11 83°; C9-O10-C11-O12 1°; O10-C11-C13-C14 1°; C2 on C3 equatorial; N6 on C5 equatorial; O10 on C9 equatorial | 2.48 |
| 4 | C1-C2-C3-C4 -119°; C4-C5-N6-H26 -180°; C8-C9-O10-C11 -70°; C9-O10-C11-O12 3°; O10-C11-C13-C14 -179°; C2 on C3 equatorial; N6 on C5 equatorial; O10 on C9 equatorial | 2.84 |
| 5 | C1-C2-C3-C4 -136°; C4-C5-N6-H26 54°; C8-C9-O10-C11 81°; C9-O10-C11-O12 1°; O10-C11-C13-C14 -179°; C2 on C3 axial; N6 on C5 axial; O10 on C9 axial | 3.06 |